# Bond lengths and angles (computed, isolated molecules, atoms numbered as in the SMILES, hydrogens last)

## CS(=O)(=O)[C@@]1(N)[C@H](OC(F)(F)F)CCC[C@@H]1[N+](=O)[O-]

bond	length (Å)
C1-S2	1.768
S2=O3	1.435
S2=O4	1.437
S2-C5	1.865
C5-N6	1.429
C5-C7	1.539
C7-O8	1.446
O8-C9	1.343
C9-F10	1.330
C9-F11	1.325
C9-F12	1.336
C7-C13	1.517
C13-C14	1.523
C14-C15	1.520
C15-C16	1.526
C16-N17	1.508
N17=O18	1.223
N17-O19	1.215
C16-C5	1.542

angle	value (degrees)
C1-S2-O3	106.8
C1-S2-O4	108.7
C1-S2-C5	106.9
O3-S2-O4	119.7
O3-S2-C5	106.6
O4-S2-C5	107.5
S2-C5-N6	114.3
S2-C5-C7	107.8
S2-C5-C16	104.9
N6-C5-C7	110.0
N6-C5-C16	112.8
C7-C5-C16	106.5
C5-C7-O8	103.9
C5-C7-C13	112.5

## CS(=O)(=O)[C@]1(N)C[C@@H](C#N)CS1

bond	length (Å)
C1-S2	1.762
S2=O3	1.438
S2=O4	1.435
S2-C5	1.827
C5-N6	1.442
C5-C7	1.536
C7-C8	1.529
C8-C9	1.463
C9#N10	1.156
C8-C11	1.534
C11-S12	1.817
S12-C5	1.818

angle	value (degrees)
C1-S2-O3	108.6
C1-S2-O4	109.0
C1-S2-C5	104.8
O3-S2-O4	119.3
O3-S2-C5	105.5
O4-S2-C5	108.6
S2-C5-N6	104.7
S2-C5-C7	107.4
S2-C5-S12	111.3
N6-C5-C7	117.6
N6-C5-S12	109.5
C7-C5-S12	106.3
C5-C7-C8	107.7
C7-C8-C9	112.0

## CS(=O)(=O)[C@]1(/N=C/CSc2cscn2)CCCNC1

bond	length (Å)
C1-S2	1.765
S2=O3	1.438
S2=O4	1.437
S2-C5	1.817
C5-N6	1.458
N6=C7	1.271
C7-C8	1.491
C8-S9	1.816
S9-C10	1.754
C10:C11	1.365
C11:S12	1.707
S12:C13	1.722
C13:N14	1.300
C5-C15	1.530
C15-C16	1.526
C16-C17	1.524
C17-N18	1.461
N18-C19	1.453
C19-C5	1.544
N14:C10	1.378

angle	value (degrees)
C1-S2-O3	108.1
C1-S2-O4	108.5
C1-S2-C5	104.8
O3-S2-O4	119.4
O3-S2-C5	107.3
O4-S2-C5	107.8
S2-C5-N6	105.9
S2-C5-C15	110.1
S2-C5-C19	105.7
N6-C5-C15	108.1
N6-C5-C19	117.7
C15-C5-C19	109.2
C5-N6-C7	120.0
N6-C7-C8	120.2

## CS(=O)(=O)[C@]1(/N=C/c2ccccn2)CC[C@]2(Br)NSC[C@@H]2C1

bond	length (Å)
C1-S2	1.765
S2=O3	1.437
S2=O4	1.435
S2-C5	1.827
C5-N6	1.456
N6=C7	1.275
C7-C8	1.473
C8:C9	1.395
C9:C10	1.385
C10:C11	1.390
C11:C12	1.390
C12:N13	1.334
C5-C14	1.547
C14-C15	1.522
C15-C16	1.522
C16-Br17	2.041
C16-N18	1.417
N18-S19	1.734
S19-C20	1.801
C20-C21	1.542
C21-C22	1.526
C22-C5	1.532
N13:C8	1.338
C21-C16	1.546

angle	value (degrees)
C1-S2-O3	108.7
C1-S2-O4	107.9
C1-S2-C5	104.5
O3-S2-O4	119.6
O3-S2-C5	107.3
O4-S2-C5	107.8
S2-C5-N6	106.4
S2-C5-C14	105.5
S2-C5-C22	108.8
N6-C5-C14	115.9
N6-C5-C22	108.4
C14-C5-C22	111.4
C5-N6-C7	118.3
N6-C7-C8	121.1